Proton affinities (computed, isolated molecules, 298.15 K, machine-learned potential, ±1.8 kJ/mol)

CSCC(C)(C)N:

ion formed: atom | proton affinity (kJ/mol)
- CSCC(C)(C)[NH3+]: N | 945

ClC1CCSCS1:

- ClC1CC[SH+]CS1: S | 825
- ClC1CCSC[SH+]1: S | 810